## Vibrations of C1CSCC[C@H]2C[C@H]3CCOC[C@H]3C[C@@H]2C1, C14H24OS (calculated, gas phase, harmonic)

Frequencies (harmonic, cm-1): 48, 58, 121, 131, 158, 190, 195, 246, 256, 289, 310, 320, 330, 360, 386, 400, 417, 459, 480, 492, 540, 587, 625, 662, 684, 709, 754, 762, 791, 846, 863, 874, 898, 908, 921, 942, 966, 972, 995, 1005, 1030, 1035, 1048, 1064, 1085, 1092, 1116, 1120, 1135, 1148, 1158, 1166, 1171, 1195, 1213, 1223, 1230, 1262, 1274, 1278, 1298, 1302, 1308, 1313, 1324, 1327, 1333, 1344, 1350, 1354, 1370, 1379, 1386, 1394, 1395, 1401, 1408, 1410, 1418, 1425, 1462, 1475, 1477, 1482, 1490, 1494, 1498, 1498, 1504, 1509, 2972, 2976, 2981, 3000, 3007, 3014, 3018, 3024, 3024, 3030, 3032, 3034, 3041, 3058, 3063, 3066, 3070, 3078, 3081, 3085, 3088, 3091, 3105, 3111
Zero-point energy: 9.929 eV
Entropy at 298.15 K (vibrations below 60 cm^-1 counted as 60): 494.8 J/(mol K)
Rotational constants (GHz): 1.088, 0.266, 0.237